# Enthalpies of isomers, computed (gas phase, 298.15 K)

## C8H9NO2 (±2 kJ/mol)

isomer	ΔH relative to the lowest isomer listed (kJ/mol)
c1coc([C@H]2C[N@]2[C@H]2CO2)c1	21.0
O[C@H]1C[N@]1Oc1ccccc1	0.0

## C8H13P (±0.8 kJ/mol)

isomer	ΔH relative to the lowest isomer listed (kJ/mol)
C=C/C=C\C(=C)P(C)C	12.0
C=C/C=C/C(=C)P(C)C	0.0

## C7H8 (±1.4 kJ/mol)

isomer	ΔH relative to the lowest isomer listed (kJ/mol)
CC#CC#CCC	135.7
C=CC1C=CC=C1	0.0

## C16H24ClN5 (±1.3 kJ/mol)

isomer	ΔH relative to the lowest isomer listed (kJ/mol)
Cl[C@]1(/C=N\c2ncncn2)CCC[C@H](CC[C@H]2CCCN2)C1	29.5
Cl[C@]1(/C=N\c2ncncn2)CCC[C@H](CC[C@@H]2CCCN2)C1	16.0
Cl[C@]1(/C=N/c2ncncn2)CCC[C@H](CC[C@H]2CCCN2)C1	15.7
Cl[C@]1(/C=N/c2ncncn2)CCC[C@@H](CC[C@H]2CCCN2)C1	0.0

## C6H11NO3 (±0.8 kJ/mol)

isomer	ΔH relative to the lowest isomer listed (kJ/mol)
CO/C(C)=N\COC(C)=O	20.0
CO/C(C)=N/COC(C)=O	0.0

## C12H19BrO4 (±1.1 kJ/mol)

isomer	ΔH relative to the lowest isomer listed (kJ/mol)
COC(=O)[C@H]1[C@H](CCO)[C@H](C(C)=O)CC[C@H]1Br	12.4
COC(=O)[C@H]1[C@H](CCO)[C@H](C(C)=O)CC[C@@H]1Br	11.3
COC(=O)[C@H]1[C@H](CCO)[C@@H](C(C)=O)CC[C@H]1Br	3.0
COC(=O)[C@H]1[C@H](CCO)[C@@H](C(C)=O)CC[C@@H]1Br	0.0

## C14H28ClN3O (±1.2 kJ/mol)

isomer	ΔH relative to the lowest isomer listed (kJ/mol)
CO[C@H]1CCC[C@H]1CC[C@H](Cl)[C@@H]1CNCC[C@@H](N)N1	12.1
CO[C@H]1CCC[C@@H]1CC[C@H](Cl)[C@H]1CNCC[C@H](N)N1	1.9
CO[C@H]1CCC[C@H]1CC[C@@H](Cl)[C@@H]1CNCC[C@@H](N)N1	1.0
CO[C@H]1CCC[C@H]1CC[C@@H](Cl)[C@@H]1CNCC[C@H](N)N1	0.0

## C3H6BClO3 (±0.8 kJ/mol)

isomer	ΔH relative to the lowest isomer listed (kJ/mol)
OB(O)/C=C\[C@H](O)Cl	4.7
OB(O)/C=C/[C@H](O)Cl	0.0